**Bonds broken and formed (calculated, gas phase, 298.15 K, bond dissociation enthalpies in kJ/mol, ±2 kJ/mol)**

COCC1NC1C(C)=O + F → COCF + CC(=O)C1CN1; broken C-C in COCC1NC1C(C)=O 384, F-H in F 570; formed C-F in COCF 485, C-H in CC(=O)C1CN1 439; ΔH 954 - 924 = 30 kJ/mol